# Bond strengths, computed (gas phase, 298.15 K, ±0.02 eV)

## O=C(O)c1c(F)cccc1Br

bond: radicals formed; bond dissociation enthalpy (eV)
C-Br: O=C(O)c1[c]cccc1F + bromine atom, [Br]; 3.418
C-C: O=[C]O + Fc1[c]c(Br)ccc1; 4.439
C-O: O=[C]c1c(F)cccc1Br + hydroxyl radical, [OH]; 4.613
O-H: [O]C(=O)c1c(F)cccc1Br + hydrogen atom, [H]; 4.735
C-H: O=C(O)c1c(F)c[c]cc1Br + hydrogen atom, [H]; 4.917
C-H: O=C(O)c1c(Br)[c]ccc1F + hydrogen atom, [H]; 4.989
C-H: O=C(O)c1c(F)[c]ccc1Br + hydrogen atom, [H]; 5.031
C-F: O=C(O)c1[c]cccc1Br + fluorine atom, [F]; 5.370

## O=C(O)c1cccc(O)c1Cl

O-H: [O]c1cccc(C(=O)O)c1Cl + hydrogen atom, [H]; 3.958
C-Cl: O=C(O)c1[c]c(O)ccc1 + chlorine atom, [Cl]; 4.121
C-C: O=[C]O + Oc1ccc[c]c1Cl; 4.477
C-O: O=[C]c1cccc(O)c1Cl + hydroxyl radical, [OH]; 4.635
O-H: [O]C(=O)c1cccc(O)c1Cl + hydrogen atom, [H]; 4.688
C-H: O=C(O)c1c[c]cc(O)c1Cl + hydrogen atom, [H]; 4.926
C-H: O=C(O)c1[c]ccc(O)c1Cl + hydrogen atom, [H]; 4.956
C-H: O=C(O)c1cc[c]c(O)c1Cl + hydrogen atom, [H]; 4.987
C-O: O=C(O)c1ccc[c]c1Cl + hydroxyl radical, [OH]; 4.997

## O=Cc1c(Cl)cccc1C1CC1

C-H: O=[C]c1c(Cl)cccc1C1CC1 + hydrogen atom, [H]; 3.878
C-Cl: O=Cc1[c]cccc1C1CC1 + chlorine atom, [Cl]; 4.091
C-C: formyl radical, [CH]=O + Clc1[c]c(C2CC2)ccc1; 4.110
C-H: O=Cc1c(Cl)cccc1[C]1CC1 + hydrogen atom, [H]; 4.196
C-H: O=Cc1c(Cl)cccc1C1[CH]C1 + hydrogen atom, [H]; 4.694
C-C: O=Cc1[c]cccc1Cl + [CH]1CC1; 4.851
C-H: O=Cc1c(C2CC2)[c]ccc1Cl + hydrogen atom, [H]; 4.883
C-H: O=Cc1c(Cl)c[c]cc1C1CC1 + hydrogen atom, [H]; 4.891
C-H: O=Cc1c(Cl)[c]ccc1C1CC1 + hydrogen atom, [H]; 4.978

## O=[N+]([O-])c1c(O)cccc1C(F)(F)F

C-N: O=[N+][O-] + Oc1[c]c(C(F)(F)F)ccc1; 2.995
O-H: [O]c1cccc(C(F)(F)F)c1[N+](=O)[O-] + hydrogen atom, [H]; 4.126
C-C: O=[N+]([O-])c1[c]cccc1O + F[C](F)F; 4.460
C-H: O=[N+]([O-])c1c(O)c[c]cc1C(F)(F)F + hydrogen atom, [H]; 4.933
C-H: O=[N+]([O-])c1c(C(F)(F)F)[c]ccc1O + hydrogen atom, [H]; 4.988
C-H: O=[N+]([O-])c1c(O)[c]ccc1C(F)(F)F + hydrogen atom, [H]; 5.022
C-O: O=[N+]([O-])c1[c]cccc1C(F)(F)F + hydroxyl radical, [OH]; 5.052
C-F: O=[N+]([O-])c1c(O)cccc1[C](F)F + fluorine atom, [F]; 5.072

## O=[N+]([O-])c1c(S)cccc1-c1ccccc1

C-N: O=[N+][O-] + Sc1[c]c(-c2ccccc2)ccc1; 2.949
S-H: O=[N+]([O-])c1c([S])cccc1-c1ccccc1 + hydrogen atom, [H]; 3.590
C-S: O=[N+]([O-])c1[c]cccc1-c1ccccc1 + sulfanyl radical, [SH]; 3.871
C-H: O=[N+]([O-])c1c(S)cccc1-c1c[c]ccc1 + hydrogen atom, [H]; 4.902
C-H: O=[N+]([O-])c1c(S)cccc1-c1cc[c]cc1 + hydrogen atom, [H]; 4.905
C-H: O=[N+]([O-])c1c(S)c[c]cc1-c1ccccc1 + hydrogen atom, [H]; 4.911
C-H: O=[N+]([O-])c1c(S)cccc1-c1[c]cccc1 + hydrogen atom, [H]; 4.914
C-H: O=[N+]([O-])c1c(-c2ccccc2)[c]ccc1S + hydrogen atom, [H]; 4.946
C-H: O=[N+]([O-])c1c(S)[c]ccc1-c1ccccc1 + hydrogen atom, [H]; 4.949
C-C: O=[N+]([O-])c1[c]cccc1S + phenyl radical, [c]1ccccc1; 5.099

## O=[N+]([O-])c1cccc(Br)c1CO

C-N: O=[N+][O-] + OCc1[c]cccc1Br; 3.015
C-Br: O=[N+]([O-])c1ccc[c]c1CO + bromine atom, [Br]; 3.474
C-H: O=[N+]([O-])c1cccc(Br)c1[CH]O + hydrogen atom, [H]; 3.545
C-O: [CH2]c1c(Br)cccc1[N+](=O)[O-] + hydroxyl radical, [OH]; 3.584
C-C: O=[N+]([O-])c1[c]c(Br)ccc1 + [CH2]O; 4.389
O-H: [O]Cc1c(Br)cccc1[N+](=O)[O-] + hydrogen atom, [H]; 4.663
C-H: O=[N+]([O-])c1c[c]cc(Br)c1CO + hydrogen atom, [H]; 4.938
C-H: O=[N+]([O-])c1cc[c]c(Br)c1CO + hydrogen atom, [H]; 4.952
C-H: O=[N+]([O-])c1[c]ccc(Br)c1CO + hydrogen atom, [H]; 5.023

## OCc1cccc(CO)c1C(F)(F)F

C-O: hydroxyl radical, [OH] + [CH2]c1cccc(CO)c1C(F)(F)F; 3.537
C-H: O[CH]c1cccc(CO)c1C(F)(F)F + hydrogen atom, [H]; 3.621
C-C: [CH2]O + OCc1ccc[c]c1C(F)(F)F; 4.151
O-H: [O]Cc1cccc(CO)c1C(F)(F)F + hydrogen atom, [H]; 4.537
C-C: OCc1[c]c(CO)ccc1 + F[C](F)F; 4.556
C-H: OCc1c[c]cc(CO)c1C(F)(F)F + hydrogen atom, [H]; 4.888
C-H: OCc1[c]ccc(CO)c1C(F)(F)F + hydrogen atom, [H]; 4.911
C-F: OCc1cccc(CO)c1[C](F)F + fluorine atom, [F]; 5.165

## Oc1c(S)cccc1S

S-H: Oc1c([S])cccc1S + hydrogen atom, [H]; 3.301
O-H: [O]c1c(S)cccc1S + hydrogen atom, [H]; 3.446
C-S: Oc1[c]cccc1S + sulfanyl radical, [SH]; 3.916
C-H: Oc1c(S)c[c]cc1S + hydrogen atom, [H]; 4.927
C-H: Oc1c(S)[c]ccc1S + hydrogen atom, [H]; 4.939
C-O: hydroxyl radical, [OH] + Sc1[c]c(S)ccc1; 4.992